Computed isomers (isolated molecules, 298.15 K)

C9H13NO (±2 kJ/mol):

{"isomer": "CCCNc1cccc(O)c1", "relative_enthalpy_kj_per_mol": 0.0}
{"isomer": "CC#C/C=C\\[C@H](C=O)N(C)C", "relative_enthalpy_kj_per_mol": 279.5}
{"isomer": "C#C[C@H]1CCC[C@H]1NC(C)=O", "relative_enthalpy_kj_per_mol": 104.7}
{"isomer": "CC(=O)C[C@H]1CC[C@@H]1CC#N", "relative_enthalpy_kj_per_mol": 71.4}

C8H13F3N5O3PS2 (±1.3 kJ/mol):

{"isomer": "CP(C)[C@H]1S[C@H]1S(=O)(=O)Nc1n[nH]c(NN)c1OC(F)(F)F", "relative_enthalpy_kj_per_mol": 7.9}
{"isomer": "CP(C)[C@H]1S[C@@H]1S(=O)(=O)Nc1n[nH]c(NN)c1OC(F)(F)F", "relative_enthalpy_kj_per_mol": 0.0}

C10H10O6 (±3 kJ/mol):

{"isomer": "O=C(O)COC(=O)OCOc1ccccc1", "relative_enthalpy_kj_per_mol": 9.0}
{"isomer": "COC(=O)CC(=O)OC(=O)Cc1ccco1", "relative_enthalpy_kj_per_mol": 63.9}
{"isomer": "O=C(O)CCC(=O)OC(=O)Cc1ccco1", "relative_enthalpy_kj_per_mol": 0.0}

C7H9NS (±0.8 kJ/mol):

{"isomer": "C/C=N/Cc1cccs1", "relative_enthalpy_kj_per_mol": 0.0}
{"isomer": "C/C=N\\Cc1cccs1", "relative_enthalpy_kj_per_mol": 15.2}

C11H16N2O4S2 (±1.2 kJ/mol):

{"isomer": "C#C[C@]1(O[C@](C)(N)SC)C[C@@H](C(N)=O)[C@@H](C(=O)O)S1", "relative_enthalpy_kj_per_mol": 27.2}
{"isomer": "C#C[C@]1(O[C@@](C)(N)SC)C[C@H](C(N)=O)[C@@H](C(=O)O)S1", "relative_enthalpy_kj_per_mol": 0.0}
{"isomer": "C#C[C@]1(O[C@](C)(N)SC)C[C@@H](C(N)=O)[C@H](C(=O)O)S1", "relative_enthalpy_kj_per_mol": 6.2}
{"isomer": "C#C[C@]1(O[C@@](C)(N)SC)C[C@H](C(N)=O)[C@H](C(=O)O)S1", "relative_enthalpy_kj_per_mol": 23.1}

C14H28N6O (±1.3 kJ/mol):

{"isomer": "CN(C)[C@H]1CCCN(C)[C@@H]1/N=N/[C@]12NCCC[C@H]1N[C@@H]2O", "relative_enthalpy_kj_per_mol": 0.0}
{"isomer": "CN(C)[C@H]1CCCN(C)[C@H]1/N=N/[C@]12NCCC[C@@H]1N[C@H]2O", "relative_enthalpy_kj_per_mol": 38.6}

C7H16N2O2 (±0.9 kJ/mol):

{"isomer": "CO/C(CCO)=N\\CN(C)C", "relative_enthalpy_kj_per_mol": 17.4}
{"isomer": "CO/C(CCO)=N/CN(C)C", "relative_enthalpy_kj_per_mol": 0.0}

C19H33NOS2 (±1.4 kJ/mol):

{"isomer": "CS[C@H]1CC[C@H]2C[C@@H]3CCC[C@@H]3OCC[C@@]2(C[C@@H]2CSCN2)C1", "relative_enthalpy_kj_per_mol": 19.0}
{"isomer": "CS[C@H]1CC[C@H]2C[C@H]3CCC[C@@H]3OCC[C@@]2(C[C@@H]2CSCN2)C1", "relative_enthalpy_kj_per_mol": 0.0}
{"isomer": "CS[C@H]1CC[C@H]2C[C@H]3CCC[C@H]3OCC[C@]2(C[C@H]2CSCN2)C1", "relative_enthalpy_kj_per_mol": 28.5}
{"isomer": "CS[C@H]1CC[C@H]2C[C@@H]3CCC[C@H]3OCC[C@]2(C[C@@H]2CSCN2)C1", "relative_enthalpy_kj_per_mol": 24.8}